Reaction enthalpies from bond strengths, calculated (gas phase, 298.15 K, bond dissociation enthalpies in kcal/mol, machine-learned potential, ±0.5 kcal/mol)

CC=CC(=O)N=[N+]=[N-] + CCl -> CCC=CC(=O)N=[N+]=[N-] + Cl
Broken: C-H in CC=CC(=O)N=[N+]=[N-] 85.4, C-Cl in CCl 83.6
Formed: C-C in CCC=CC(=O)N=[N+]=[N-] 73.2, H-Cl in Cl 103.0
ΔH = 169.0 - 176.2 = -7.2 kcal/mol

CN(C)N1C=CCC1 + CCl -> CN(C)C + ClN1C=CCC1
Broken: N-N in CN(C)N1C=CCC1 42.0, C-Cl in CCl 83.6
Formed: N-C in CN(C)C 78.8, N-Cl in ClN1C=CCC1 41.1
ΔH = 125.6 - 119.9 = 5.7 kcal/mol